## Gate cut from silicon, H80Si55, heated, 1.5 ps at each temperature, calculated

| temperature (K) | bonds left from before heating | pieces | outcome |
| --- | --- | --- | --- |
| 300 | 100% | 1 | holds its shape |
| 700 | 100% | 1 | holds its shape |
| 1100 | 100% | 1 | holds its shape |
| 1600 | 100% | 1 | holds its shape |
| 2200 | 98% | 2 | loses a piece |

Pieces at the end of 2200 K: H78Si55 and H2


## Stick-man cut from calcium oxide, Ca26O26, heated, 1.5 ps at each temperature

| temperature (K) | bonds left from before heating | pieces | outcome |
| --- | --- | --- | --- |
| 300 | 100% | 1 | bends but holds |
| 700 | 97% | 1 | bends but holds |
| 1100 | 95% | 1 | bends but holds |
| 1600 | 92% | 1 | bends but holds |
| 2200 | 93% | 1 | bends but holds |

Relaxed (Å):
O -2.11 2.70 2.32
Ca -3.13 3.15 4.16
O -6.53 -0.14 -5.71
Ca -4.47 -0.52 -5.39
O -2.75 -0.56 -4.02
Ca -2.45 0.40 2.66
Ca -6.29 1.83 -5.98
O -4.23 1.68 -5.67
O -3.08 1.08 4.66
O -0.24 1.39 -4.47
Ca -2.60 -0.21 -1.76
O -2.45 0.13 0.43
O -0.27 -0.08 2.74
O -1.91 1.38 8.55
Ca -2.46 1.79 -4.36
O -2.33 2.01 -2.11
Ca -2.12 2.35 0.13
Ca -1.51 1.46 6.10
Ca -1.84 3.62 8.27
Ca -0.50 -0.80 -4.16
O -0.34 -0.55 -1.91
Ca -0.14 -0.33 0.44
O 2.62 -1.35 4.16
Ca 0.62 -0.93 4.56
O -2.18 3.88 6.07
Ca -0.18 0.02 8.63
O 0.46 1.20 10.32
Ca -0.06 1.80 -2.22
O 0.10 2.00 0.10
Ca 0.29 2.17 2.54
O 0.29 2.65 4.75
Ca -0.14 4.44 5.73
O -1.13 3.76 10.34
Ca -1.59 1.75 10.74
Ca 3.13 -1.36 -5.87
O 1.73 -1.22 -4.29
Ca 1.94 -0.78 -2.06
O 2.14 -0.48 0.13
O 0.32 0.10 6.54
O 0.51 3.54 7.64
O 3.36 0.57 -6.15
Ca 2.02 1.32 -4.64
O 2.18 1.43 -2.37
Ca 2.33 1.76 -0.11
Ca 1.70 1.92 6.29
Ca 0.89 3.27 9.79
O 4.95 0.32 3.16
Ca 4.33 -0.41 5.06
Ca 4.17 2.25 3.54
O 3.71 1.63 5.59
Ca 3.07 -0.40 2.17
O 2.56 1.97 2.10


## Tree cut from silicon carbide, C6H16Si6, heated, 1.5 ps at each temperature

temperature (K),bonds left from before heating,pieces,outcome
300,100%,1,holds its shape
700,100%,1,holds its shape
1100,100%,1,holds its shape
1600,100%,1,holds its shape
2200,100%,1,holds its shape

Relaxed (Å):
Si (-1.96, 0.34, 6.46); Si (-2.16, 1.84, 4.67); C (-0.55, -0.84, 5.90); C (-1.11, 0.93, 3.41); C (-0.93, 1.35, 7.68); C (-1.12, 3.24, 5.38); Si (0.21, 0.09, 4.43); Si (-0.10, -0.06, 8.56); Si (0.13, 2.40, 6.51); C (0.56, -0.96, 7.04); C (1.24, 1.29, 5.45); Si (2.09, 0.01, 6.52); H (-3.13, -0.34, 7.07); H (-3.49, 2.27, 4.18); H (-0.94, -1.82, 5.62); H (-1.71, 0.17, 2.89); H (-0.68, 1.59, 2.65); H (-1.52, 2.01, 8.32); H (-1.74, 3.91, 5.98); H (-0.64, 3.83, 4.60); H (1.09, -0.77, 3.60); H (0.97, 0.30, 9.52); H (-1.11, -0.86, 9.29); H (0.96, 3.37, 7.25); H (0.79, -2.01, 7.25); H (1.92, 1.91, 4.86); H (2.81, 0.58, 7.68); H (3.06, -0.79, 5.73)